Calculated geometry and vibrations (isolated molecules, Å, at the energy minimum):

O=[N+]([O-])c1ncc2c(c1CCO)CN[C@H](Cl)C2, C10H12ClN3O3:

Vibrational wavenumbers, cm⁻¹: 42, 56, 61, 86, 115, 131, 157, 178, 218, 238, 255, 274, 298, 338, 397, 409, 455, 464, 490, 498, 508, 535, 601, 637, 674, 690, 743, 786, 798, 828, 867, 885, 907, 927, 951, 956, 1004, 1039, 1050, 1080, 1106, 1122, 1172, 1192, 1218, 1232, 1235, 1258, 1267, 1276, 1296, 1312, 1345, 1355, 1366, 1391, 1406, 1408, 1444, 1452, 1475, 1479, 1492, 1504, 1507, 1529, 1598, 1620, 1641, 2960, 3000, 3020, 3057, 3060, 3090, 3094, 3109, 3118, 3173, 3535, 3772
Zero-point energy: 142.0 kcal/mol
Entropy at 298.15 K (vibrations below 60 cm^-1 counted as 60): 518.5 J/(mol K)
Rotational constants (GHz): 0.874, 0.239, 0.202

29
O=[N+]([O-])c1ncc2c(c1CCO)CN[C@H](Cl)C2
O -2.99 3.12 0.01
N -1.79 2.92 0.04
O -0.93 3.75 -0.23
C -1.34 1.56 0.43
N -1.80 1.20 1.61
C -1.43 -0.01 2.03
C -0.64 -0.88 1.28
C -0.20 -0.46 0.03
C -0.54 0.82 -0.43
C -0.09 1.36 -1.76
C 1.37 1.82 -1.75
O 1.71 2.56 -0.60
C 0.69 -1.36 -0.79
N 0.57 -2.74 -0.35
C 0.86 -2.84 1.07
Cl 1.07 -4.55 1.50
C -0.31 -2.24 1.83
H -1.79 -0.30 3.01
H -0.72 2.19 -2.07
H -0.20 0.59 -2.53
H 2.04 0.96 -1.76
H 1.56 2.39 -2.67
H 1.01 3.20 -0.44
H 1.71 -0.98 -0.72
H 0.40 -1.32 -1.84
H 1.22 -3.32 -0.86
H 1.80 -2.35 1.35
H -1.16 -2.91 1.70
H -0.08 -2.18 2.89

C#CC(C[C@H]1CO1)(OC)OC, C8H12O3:

Vibrational wavenumbers, cm⁻¹: 62, 89, 96, 117, 140, 151, 170, 172, 225, 288, 312, 340, 374, 442, 466, 513, 552, 662, 672, 680, 749, 794, 870, 900, 957, 1006, 1036, 1097, 1114, 1115, 1162, 1167, 1177, 1188, 1194, 1194, 1227, 1257, 1291, 1300, 1328, 1459, 1468, 1472, 1480, 1498, 1506, 1521, 1531, 1537, 2175, 3036, 3042, 3066, 3108, 3109, 3118, 3122, 3148, 3153, 3154, 3204, 3461
Zero-point energy: 118.7 kcal/mol
Entropy at 298.15 K (vibrations below 60 cm^-1 counted as 60): 455.5 J/(mol K)
Rotational constants (GHz): 1.701, 0.821, 0.679

23
C#CC(C[C@H]1CO1)(OC)OC
C 1.85 -0.16 2.40
C 0.97 -0.19 1.58
C -0.09 -0.27 0.55
C 0.53 -0.57 -0.81
C 1.40 0.54 -1.32
C 1.74 0.63 -2.74
O 0.77 1.52 -2.16
O -0.76 0.96 0.61
C -1.83 1.11 -0.31
O -0.96 -1.35 0.79
C -1.59 -1.32 2.06
H 2.63 -0.12 3.13
H 1.12 -1.48 -0.71
H -0.27 -0.77 -1.53
H 2.10 0.97 -0.61
H 2.66 1.11 -3.05
H 1.33 -0.10 -3.43
H -2.35 2.01 -0.02
H -1.46 1.22 -1.33
H -2.51 0.26 -0.26
H -0.86 -1.44 2.87
H -2.13 -0.39 2.21
H -2.28 -2.16 2.07

CC(=O)OC/C=N\O, C4H7NO3:

Vibrational wavenumbers, cm⁻¹: 42, 58, 65, 121, 183, 248, 344, 389, 442, 506, 605, 637, 722, 829, 923, 932, 1005, 1029, 1074, 1099, 1117, 1249, 1280, 1309, 1357, 1402, 1421, 1482, 1489, 1492, 1720, 1808, 3068, 3068, 3111, 3144, 3184, 3206, 3850
Zero-point energy: 72.9 kcal/mol
Entropy at 298.15 K (vibrations below 60 cm^-1 counted as 60): 397.3 J/(mol K)
Rotational constants (GHz): 6.432, 0.900, 0.797

15
CC(=O)OC/C=N\O
C -0.72 -0.72 -2.73
C 0.07 -0.80 -1.45
O 0.97 -1.55 -1.23
O -0.38 0.11 -0.55
C 0.30 0.07 0.70
C -0.30 1.15 1.54
N 0.04 1.41 2.74
O 1.06 0.53 3.15
H -0.81 0.31 -3.05
H -0.23 -1.32 -3.49
H -1.72 -1.11 -2.55
H 0.19 -0.90 1.17
H 1.37 0.24 0.56
H -1.09 1.77 1.13
H 1.24 0.82 4.05